Bond lengths and angles (calculated, gas phase, atoms numbered as in the SMILES, hydrogens last)

O=C(/C=C/[C@@H](O)c1ccco1)C(F)(F)F

{"bond": "O1=C2", "length_angstrom": 1.206}
{"bond": "C2-C3", "length_angstrom": 1.475}
{"bond": "C3=C4", "length_angstrom": 1.334}
{"bond": "C4-C5", "length_angstrom": 1.491}
{"bond": "C5-O6", "length_angstrom": 1.418}
{"bond": "C5-C7", "length_angstrom": 1.491}
{"bond": "C7:C8", "length_angstrom": 1.355}
{"bond": "C8:C9", "length_angstrom": 1.433}
{"bond": "C9:C10", "length_angstrom": 1.353}
{"bond": "C10:O11", "length_angstrom": 1.361}
{"bond": "C2-C12", "length_angstrom": 1.542}
{"bond": "C12-F13", "length_angstrom": 1.319}
{"bond": "C12-F14", "length_angstrom": 1.337}
{"bond": "C12-F15", "length_angstrom": 1.338}
{"bond": "O11:C7", "length_angstrom": 1.365}

{"angle": "O1-C2-C3", "value_degrees": 125.7}
{"angle": "O1-C2-C12", "value_degrees": 119.4}
{"angle": "C3-C2-C12", "value_degrees": 114.8}
{"angle": "C2-C3-C4", "value_degrees": 119.4}
{"angle": "C3-C4-C5", "value_degrees": 123.9}
{"angle": "C4-C5-O6", "value_degrees": 109.2}
{"angle": "C4-C5-C7", "value_degrees": 110.4}
{"angle": "O6-C5-C7", "value_degrees": 111.8}
{"angle": "C5-C7-C8", "value_degrees": 134.8}
{"angle": "C5-C7-O11", "value_degrees": 114.9}
{"angle": "C8-C7-O11", "value_degrees": 110.3}
{"angle": "C7-C8-C9", "value_degrees": 106.2}
{"angle": "C8-C9-C10", "value_degrees": 106.1}
{"angle": "C9-C10-O11", "value_degrees": 110.6}

O=C(/C=C\[C@@H](O)c1ccco1)C(F)(F)F

{"bond": "O1=C2", "length_angstrom": 1.211}
{"bond": "C2-C3", "length_angstrom": 1.466}
{"bond": "C3=C4", "length_angstrom": 1.342}
{"bond": "C4-C5", "length_angstrom": 1.516}
{"bond": "C5-O6", "length_angstrom": 1.411}
{"bond": "C5-C7", "length_angstrom": 1.489}
{"bond": "C7:C8", "length_angstrom": 1.353}
{"bond": "C8:C9", "length_angstrom": 1.435}
{"bond": "C9:C10", "length_angstrom": 1.353}
{"bond": "C10:O11", "length_angstrom": 1.364}
{"bond": "C2-C12", "length_angstrom": 1.543}
{"bond": "C12-F13", "length_angstrom": 1.336}
{"bond": "C12-F14", "length_angstrom": 1.317}
{"bond": "C12-F15", "length_angstrom": 1.337}
{"bond": "O11:C7", "length_angstrom": 1.362}

{"angle": "O1-C2-C3", "value_degrees": 126.4}
{"angle": "O1-C2-C12", "value_degrees": 118.8}
{"angle": "C3-C2-C12", "value_degrees": 114.8}
{"angle": "C2-C3-C4", "value_degrees": 123.4}
{"angle": "C3-C4-C5", "value_degrees": 125.3}
{"angle": "C4-C5-O6", "value_degrees": 111.9}
{"angle": "C4-C5-C7", "value_degrees": 111.0}
{"angle": "O6-C5-C7", "value_degrees": 106.9}
{"angle": "C5-C7-C8", "value_degrees": 133.2}
{"angle": "C5-C7-O11", "value_degrees": 115.9}
{"angle": "C8-C7-O11", "value_degrees": 110.9}
{"angle": "C7-C8-C9", "value_degrees": 105.9}
{"angle": "C8-C9-C10", "value_degrees": 106.3}
{"angle": "C9-C10-O11", "value_degrees": 110.5}

COc1ccc(CSCCC#N)cc1

{"bond": "C1-O2", "length_angstrom": 1.414}
{"bond": "O2-C3", "length_angstrom": 1.359}
{"bond": "C3:C4", "length_angstrom": 1.399}
{"bond": "C4:C5", "length_angstrom": 1.381}
{"bond": "C5:C6", "length_angstrom": 1.400}
{"bond": "C6-C7", "length_angstrom": 1.499}
{"bond": "C7-S8", "length_angstrom": 1.825}
{"bond": "S8-C9", "length_angstrom": 1.803}
{"bond": "C9-C10", "length_angstrom": 1.530}
{"bond": "C10-C11", "length_angstrom": 1.463}
{"bond": "C11#N12", "length_angstrom": 1.156}
{"bond": "C6:C13", "length_angstrom": 1.388}
{"bond": "C13:C14", "length_angstrom": 1.398}
{"bond": "C14:C3", "length_angstrom": 1.389}

{"angle": "C1-O2-C3", "value_degrees": 116.8}
{"angle": "O2-C3-C4", "value_degrees": 115.6}
{"angle": "O2-C3-C14", "value_degrees": 124.6}
{"angle": "C4-C3-C14", "value_degrees": 119.8}
{"angle": "C3-C4-C5", "value_degrees": 120.1}
{"angle": "C4-C5-C6", "value_degrees": 121.0}
{"angle": "C5-C6-C7", "value_degrees": 121.1}
{"angle": "C5-C6-C13", "value_degrees": 118.4}
{"angle": "C7-C6-C13", "value_degrees": 120.5}
{"angle": "C6-C7-S8", "value_degrees": 113.8}
{"angle": "C7-S8-C9", "value_degrees": 102.2}
{"angle": "S8-C9-C10", "value_degrees": 114.9}
{"angle": "C9-C10-C11", "value_degrees": 112.7}
{"angle": "C10-C11-N12", "value_degrees": 178.7}

CC(C)C[C@@H](F)c1cccs1

{"bond": "C1-C2", "length_angstrom": 1.524}
{"bond": "C2-C3", "length_angstrom": 1.525}
{"bond": "C2-C4", "length_angstrom": 1.527}
{"bond": "C4-C5", "length_angstrom": 1.517}
{"bond": "C5-F6", "length_angstrom": 1.400}
{"bond": "C5-C7", "length_angstrom": 1.490}
{"bond": "C7:C8", "length_angstrom": 1.367}
{"bond": "C8:C9", "length_angstrom": 1.422}
{"bond": "C9:C10", "length_angstrom": 1.365}
{"bond": "C10:S11", "length_angstrom": 1.711}
{"bond": "S11:C7", "length_angstrom": 1.721}

{"angle": "C1-C2-C3", "value_degrees": 110.4}
{"angle": "C1-C2-C4", "value_degrees": 109.6}
{"angle": "C3-C2-C4", "value_degrees": 112.1}
{"angle": "C2-C4-C5", "value_degrees": 114.5}
{"angle": "C4-C5-F6", "value_degrees": 107.4}
{"angle": "C4-C5-C7", "value_degrees": 114.1}
{"angle": "F6-C5-C7", "value_degrees": 109.4}
{"angle": "C5-C7-C8", "value_degrees": 127.3}
{"angle": "C5-C7-S11", "value_degrees": 121.7}
{"angle": "C8-C7-S11", "value_degrees": 111.0}
{"angle": "C7-C8-C9", "value_degrees": 113.0}
{"angle": "C8-C9-C10", "value_degrees": 112.1}
{"angle": "C9-C10-S11", "value_degrees": 111.9}
{"angle": "C10-S11-C7", "value_degrees": 92.0}

O=C(CF)B(O)O

{"bond": "O1=C2", "length_angstrom": 1.218}
{"bond": "C2-C3", "length_angstrom": 1.508}
{"bond": "C3-F4", "length_angstrom": 1.368}
{"bond": "C2-B5", "length_angstrom": 1.608}
{"bond": "B5-O6", "length_angstrom": 1.353}
{"bond": "B5-O7", "length_angstrom": 1.348}

{"angle": "O1-C2-C3", "value_degrees": 121.9}
{"angle": "O1-C2-B5", "value_degrees": 118.1}
{"angle": "C3-C2-B5", "value_degrees": 120.0}
{"angle": "C2-C3-F4", "value_degrees": 112.0}
{"angle": "C2-B5-O6", "value_degrees": 119.4}
{"angle": "C2-B5-O7", "value_degrees": 117.6}
{"angle": "O6-B5-O7", "value_degrees": 122.9}

COC(=S)Cc1ccc(C#N)cc1

{"bond": "C1-O2", "length_angstrom": 1.431}
{"bond": "O2-C3", "length_angstrom": 1.329}
{"bond": "C3=S4", "length_angstrom": 1.628}
{"bond": "C3-C5", "length_angstrom": 1.509}
{"bond": "C5-C6", "length_angstrom": 1.509}
{"bond": "C6:C7", "length_angstrom": 1.394}
{"bond": "C7:C8", "length_angstrom": 1.387}
{"bond": "C8:C9", "length_angstrom": 1.396}
{"bond": "C9-C10", "length_angstrom": 1.434}
{"bond": "C10#N11", "length_angstrom": 1.158}
{"bond": "C9:C12", "length_angstrom": 1.396}
{"bond": "C12:C13", "length_angstrom": 1.387}
{"bond": "C13:C6", "length_angstrom": 1.394}

{"angle": "C1-O2-C3", "value_degrees": 117.8}
{"angle": "O2-C3-S4", "value_degrees": 125.9}
{"angle": "O2-C3-C5", "value_degrees": 109.7}
{"angle": "S4-C3-C5", "value_degrees": 124.4}
{"angle": "C3-C5-C6", "value_degrees": 109.7}
{"angle": "C5-C6-C7", "value_degrees": 120.0}
{"angle": "C5-C6-C13", "value_degrees": 120.6}
{"angle": "C7-C6-C13", "value_degrees": 119.3}
{"angle": "C6-C7-C8", "value_degrees": 120.6}
{"angle": "C7-C8-C9", "value_degrees": 119.6}
{"angle": "C8-C9-C10", "value_degrees": 120.0}
{"angle": "C8-C9-C12", "value_degrees": 120.2}
{"angle": "C10-C9-C12", "value_degrees": 119.8}
{"angle": "C9-C10-N11", "value_degrees": 179.9}